**Calculated reaction thermochemistry (isolated molecules, 298.15 K, machine-learned potential, ±0.03 eV)**

reaction: ΔH (eV); ΔG (eV)
FC(F)(F)N1CCC(S)CC1 + ClCl → FC(F)(F)N1CCC(S)(Cl)CC1 + Cl: -1.286; -1.244
FC(F)(F)N1CCC(S)CC1 + ClCl → FC(F)(F)N1CCC(S)CC1Cl + Cl: -1.245; -1.201